## Computed bond strengths (isolated molecules, 298.15 K, some bonds left out, from a machine-learned potential, ±0.4 kcal/mol)

### CCCC(N)CCl

bond  radicals formed        bond dissociation enthalpy (kcal/mol)
C-H   [CH2]CCC(N)CCl + [H]   101.6
N-H   CCCC([NH])CCl + [H]    101.2
C-H   CC[CH]C(N)CCl + [H]    100.0
C-H   C[CH]CC(N)CCl + [H]    98.9
C-H   CCCC(N)[CH]Cl + [H]    98.5
C-C   [CH3] + [CH2]CC(N)CCl  89.3
C-C   [CH2]C + [CH2]C(N)CCl  88.8
C-H   CCC[C](N)CCl + [H]     88.6
C-Cl  [CH2]C(N)CCC + [Cl]    86.5
C-N   CCC[CH]CCl + [NH2]     85.9
C-C   CCC[CH]N + [CH2]Cl     83.1
C-C   [CH2]CC + N[CH]CCl     80.2

### NCC(N)C(=O)OCS

bond  radicals formed            bond dissociation enthalpy (kcal/mol)
N-H   [NH]C(CN)C(=O)OCS + [H]    101.6
N-H   [NH]CC(N)C(=O)OCS + [H]    100.6
C-O   NCC(N)[C]=O + [O]CS        98.4
C-H   NCC(N)C(=O)O[CH]S + [H]    97.7
C-H   N[CH]C(N)C(=O)OCS + [H]    92.9
S-H   NCC(N)C(=O)OC[S] + [H]     87.8
C-N   [NH2] + [CH2]C(N)C(=O)OCS  87.5
C-C   N[CH]CN + O=[C]OCS         86.4
C-N   NC[CH]C(=O)OCS + [NH2]     82.0
C-H   NC[C](N)C(=O)OCS + [H]     78.4
C-S   [CH2]OC(=O)C(N)CN + [SH]   74.8
C-C   [CH2]N + N[CH]C(=O)OCS     64.2

### C=CC1CNCN1

bond  radicals formed      bond dissociation enthalpy (kcal/mol)
C-H   [CH]=CC1CNCN1 + [H]  111.2
C-H   C=[C]C1CNCN1 + [H]   108.2
C-C   [CH]=C + [CH]1CNCN1  93.8
N-H   C=CC1CNC[N]1 + [H]   92.6
C-H   C=CC1[CH]NCN1 + [H]  92.4
N-H   C=CC1C[N]CN1 + [H]   92.0
C-H   C=CC1CN[CH]N1 + [H]  89.9
C-H   C=C[C]1CNCN1 + [H]   77.1

### C=C=CCC(F)(F)F

bond  radicals formed           bond dissociation enthalpy (kcal/mol)
C-F   C=C=CC[C](F)F + [F]       127.6
C-H   [CH]=C=CCC(F)(F)F + [H]   90.6
C-H   C=C=[C]CC(F)(F)F + [H]    90.2
C-H   C=C=C[CH]C(F)(F)F + [H]   89.7
C-C   [CH2]C=C=C + F[C](F)F     87.9
C-C   [CH]=C=C + [CH2]C(F)(F)F  82.1